## Vibrations of OB(O)[C@@H]([C@H]1CCCOC1)n1cnnn1, C7H13BN4O3, calculated (gas phase, harmonic)

Harmonic vibrations (cm^-1): 39, 56, 72, 83, 108, 144, 179, 244, 263, 276, 311, 340, 371, 425, 456, 502, 523, 549, 614, 676, 706, 734, 755, 777, 824, 859, 868, 873, 891, 944, 989, 993, 1005, 1031, 1047, 1054, 1065, 1109, 1118, 1138, 1150, 1182, 1191, 1201, 1205, 1241, 1263, 1291, 1316, 1324, 1334, 1342, 1358, 1385, 1386, 1401, 1410, 1426, 1460, 1474, 1486, 1495, 1503, 1514, 1514, 2972, 2983, 3027, 3042, 3048, 3056, 3076, 3084, 3095, 3115, 3288, 3689, 3854
Zero-point energy: 599.3 kJ/mol
Entropy at 298.15 K (vibrations below 60 cm^-1 counted as 60): 483.0 J/(mol K)
Rotational constants (GHz): 0.746, 0.510, 0.376